## Proton affinities of C=CC1CCN(C(=O)O)C(=O)C1, computed (gas phase, 298.15 K, ±0.5 kcal/mol)

ion formed: atom | proton affinity (kcal/mol)
C=CC1CCN(C(=O)O)C(=[OH+])C1: O | 210.2
C=CC1CCN(C(O)=[OH+])C(=O)C1: O | 206.7